**Calculated torsional energies (gas phase, the rest relaxed at each angle, atoms numbered as in the SMILES, hydrogens last, from a machine-learned potential, ±0.1 kcal/mol)**

FC(F)(F)OC1=NCCO1

C2-O5-C6-N7 angle (degrees)  torsional energy (kcal/mol)
0                            0.0
15                           0.1
30                           0.6
45                           1.3
60                           2.1
75                           2.8
90                           3.2
105                          3.2
120                          2.5
135                          2.0
150                          1.8
165                          1.9
180                          2.1
195                          1.9
210                          1.8
225                          2.0
240                          2.5
255                          3.2
270                          3.2
285                          2.8
300                          2.1
315                          1.3
330                          0.6
345                          0.1

SC1=CCCC1

H7-S1-C2-C3 angle (degrees)  torsional energy (kcal/mol)
0                            0.2
15                           0.4
30                           1.0
45                           1.7
60                           2.2
75                           2.4
90                           2.1
105                          1.6
120                          0.8
135                          0.3
150                          0.0
165                          0.1
180                          0.3
195                          0.1
210                          0.0
225                          0.3
240                          0.8
255                          1.6
270                          2.1
285                          2.4
300                          2.2
315                          1.7
330                          1.0
345                          0.4

CC[C@@H](F)Br

C1-C2-C3-F4 angle (degrees)  torsional energy (kcal/mol)
0                            4.8
15                           4.1
30                           2.4
45                           0.7
60                           0.0
75                           0.5
90                           1.9
105                          3.3
120                          3.8
135                          2.9
150                          1.4
165                          0.1
180                          0.0
195                          1.1
210                          3.0
225                          4.7
240                          5.2
255                          4.3
270                          2.6
285                          0.9
300                          0.1
315                          0.5
330                          2.1
345                          3.9